**Geometry and vibrations, calculated (gas phase, Å, at the energy minimum)**

**CC/C=C/[C@H]1C[C@@H]1Br, C7H11Br**

19
CC/C=C/[C@H]1C[C@@H]1Br
H -0.9474 -0.5933 2.2583
H -1.4335 1.5023 0.9684
C 0.6157 0.8379 1.5816
H -0.3575 -2.0305 -3.3744
C -0.5885 -1.4498 -2.4828
H 0.9390 0.0166 -2.8401
H -0.4717 0.9296 -0.9257
Br -0.1345 0.4184 4.4101
C 0.6212 -0.6385 -2.0252
C 0.9300 0.0610 0.3602
H 1.4577 -1.3038 -1.8069
H -1.4285 -0.7954 -2.7169
H 1.7249 -0.6724 0.4589
C 0.3158 0.1895 -0.8170
H 1.4621 1.3016 2.0714
H -0.6745 2.4913 2.3005
H -0.9091 -2.1368 -1.7005
C -0.4252 0.3113 2.5254
C -0.6960 1.5610 1.7546

Harmonic vibrations (cm^-1): 34, 95, 106, 124, 203, 230, 294, 318, 393, 414, 580, 620, 784, 813, 852, 892, 927, 942, 990, 996, 1033, 1070, 1089, 1100, 1106, 1135, 1169, 1232, 1261, 1276, 1318, 1337, 1373, 1411, 1414, 1487, 1491, 1506, 1513, 1720, 3030, 3038, 3076, 3114, 3120, 3133, 3139, 3152, 3161, 3208, 3245
Zero-point energy: 101.6 kcal/mol
Entropy at 298.15 K (vibrations below 60 cm^-1 counted as 60): 408.3 J/(mol K)
Rotational constants (GHz): 4.749, 0.412, 0.407

**CC/C=C\[C@H]1C[C@H]1C(=O)O, C8H12O2**

22
CC/C=C\[C@H]1C[C@H]1C(=O)O
H -0.2890 1.5511 0.1610
O 2.0769 -1.2427 2.0567
C 0.4503 1.1991 2.1919
C 2.3522 -0.2923 1.3675
C -0.5399 -0.5681 0.5992
H -3.0293 0.0188 -1.3905
H -1.8693 -1.5230 -2.9955
C -1.9385 -0.0010 -1.4520
C -1.5281 -0.5002 -2.8363
H -1.9541 0.1232 -3.6213
C 1.5327 0.9220 1.1892
H -1.7596 -1.9132 -0.3960
O 3.4896 -0.2317 0.6430
C -1.4068 -0.8872 -0.3683
H 2.0458 1.7522 0.7311
H 3.9561 -1.0597 0.8127
H 0.3505 0.4635 2.9765
C 0.0517 0.7650 0.8176
H -0.2358 -1.3371 1.2974
H -0.4440 -0.4919 -2.9415
H 0.2904 2.2270 2.4768
H -1.6018 1.0262 -1.3191

Harmonic vibrations (cm^-1): 24, 38, 63, 140, 172, 209, 251, 260, 345, 370, 442, 539, 569, 616, 649, 749, 780, 796, 821, 833, 864, 904, 936, 1008, 1012, 1040, 1076, 1086, 1099, 1127, 1134, 1165, 1202, 1225, 1284, 1306, 1318, 1336, 1367, 1413, 1454, 1466, 1494, 1496, 1506, 1515, 1712, 1804, 3035, 3038, 3088, 3116, 3119, 3140, 3149, 3184, 3194, 3211, 3248, 3772
Zero-point energy: 117.7 kcal/mol
Entropy at 298.15 K (vibrations below 60 cm^-1 counted as 60): 428.0 J/(mol K)
Rotational constants (GHz): 2.231, 0.671, 0.616

**CC/C=C/[C@H]1C[C@@H]1C1CCC1, C11H18**

29
CC/C=C/[C@H]1C[C@@H]1C1CCC1
H -1.5717 2.6776 3.9003
C -0.2475 0.0308 1.0028
C -0.2836 2.3849 2.1565
H 0.2990 -2.2012 -1.7116
C -1.0109 -1.1645 0.5007
H -2.0226 -1.2924 0.8581
H 0.8209 -0.1130 1.1195
H 2.0011 -0.3122 -3.4510
H -1.9484 1.0359 1.7907
H 0.7907 2.3725 1.9687
H 0.2443 -1.4609 -4.8171
C -0.8744 0.9653 1.9843
H -0.4663 -2.0827 0.3419
C 1.0990 -2.0136 -4.4292
H 0.5993 0.8244 -1.9316
C 1.6729 -1.3210 -3.1955
C -0.6336 0.7434 3.4969
C 0.6793 -1.2521 -2.0781
H 2.5589 -1.8673 -2.8618
H 0.3489 0.2996 3.6615
C -0.5860 2.2775 3.6670
H -1.5860 0.6398 -0.6172
H 0.1391 2.6917 4.3634
H 1.8440 -2.0916 -5.2199
H -1.3769 0.1813 4.0583
C -0.7419 -0.0126 -0.4250
C 0.2259 -0.1184 -1.5402
H -0.7345 3.1996 1.5935
H 0.7610 -3.0209 -4.1859

Harmonic vibrations (cm^-1): 34, 48, 84, 98, 112, 139, 182, 238, 261, 291, 371, 389, 428, 477, 585, 622, 759, 767, 786, 824, 859, 892, 903, 913, 930, 938, 955, 963, 989, 1010, 1026, 1055, 1064, 1076, 1098, 1108, 1124, 1141, 1169, 1202, 1218, 1226, 1252, 1256, 1259, 1273, 1276, 1286, 1310, 1317, 1338, 1370, 1389, 1413, 1453, 1482, 1490, 1491, 1505, 1506, 1513, 1519, 1720, 3026, 3034, 3037, 3052, 3057, 3066, 3072, 3111, 3112, 3115, 3119, 3122, 3130, 3135, 3137, 3140, 3144, 3232
Zero-point energy: 165.3 kcal/mol
Entropy at 298.15 K (vibrations below 60 cm^-1 counted as 60): 456.6 J/(mol K)
Rotational constants (GHz): 3.682, 0.366, 0.351